**Conformers of Nc1ccc(CSCOC(F)(F)F)cc1, calculated (isolated molecules, atoms numbered as in the SMILES, hydrogens last, from a machine-learned potential, ±0.4 kJ/mol)**

| conformer | shape | ΔE (kJ/mol) |
| --- | --- | --- |
| 1 | H16-N1-C2-C3 26°; C4-C5-C6-S7 -107°; C5-C6-S7-C8 55°; C6-S7-C8-O9 69°; S7-C8-O9-C10 -175° | 0.0 |
| 2 | H16-N1-C2-C3 -158°; C4-C5-C6-S7 -73°; C5-C6-S7-C8 -54°; C6-S7-C8-O9 -68°; S7-C8-O9-C10 -179° | 0.2 |
| 3 | H16-N1-C2-C3 157°; C4-C5-C6-S7 67°; C5-C6-S7-C8 53°; C6-S7-C8-O9 95°; S7-C8-O9-C10 -101° | 4.3 |
| 4 | H16-N1-C2-C3 -28°; C4-C5-C6-S7 70°; C5-C6-S7-C8 56°; C6-S7-C8-O9 -84°; S7-C8-O9-C10 176° | 7.6 |
| 5 | H16-N1-C2-C3 -27°; C4-C5-C6-S7 -91°; C5-C6-S7-C8 -179°; C6-S7-C8-O9 -72°; S7-C8-O9-C10 169° | 8.3 |